Geometry, computed (gas phase, Å, at the energy minimum)

CP(C)/N=C/C=C\C(N)=O, C6H11N2OP:

Rotational constants (GHz): 2.942, 0.452, 0.407

21
C6H11N2OP
H 2.978 0.925 1.918
C 0.990 0.618 1.367
C 2.946 -0.541 0.285
H 4.763 -1.362 -0.101
H 0.213 -0.736 -0.161
C -1.999 -0.900 -1.587
C 2.310 0.392 1.252
H -2.858 -1.149 -2.211
C -0.077 -0.002 0.586
N -1.286 0.350 0.824
H -3.797 1.672 0.495
P -2.625 -0.389 0.060
H -4.408 0.881 -0.964
H 4.753 -0.315 1.273
N 4.288 -0.686 0.468
H 0.644 1.323 2.113
C -3.507 1.142 -0.410
H -2.882 1.792 -1.023
O 2.356 -1.121 -0.610
H -1.377 -1.790 -1.508
H -1.426 -0.104 -2.066

CCCC[C@@H](C)N, C6H15N:

Rotational constants (GHz): 6.371, 1.016, 0.923

22
C6H15N
H -2.503 -0.258 0.334
H 1.979 0.819 -0.465
H -0.367 1.236 -1.145
C 1.437 0.090 -1.084
H -2.114 1.426 0.607
H -0.596 -0.486 -1.389
H -2.068 -0.758 2.754
H 2.636 0.274 -2.736
H -0.194 -0.897 1.027
H 1.334 1.246 -2.773
C -0.418 0.113 0.677
H 0.198 0.792 1.275
H 2.993 -1.404 -1.042
C -2.258 0.258 2.410
N 1.649 0.319 -2.515
H -1.668 0.933 3.030
H 1.368 -2.050 -1.277
C -1.888 0.410 0.942
H 1.889 -1.494 0.325
C -0.049 0.249 -0.793
C 1.950 -1.298 -0.744
H -3.311 0.479 2.583

CP(C)C(C)(C)CC(=O)n1nc([N+](=O)[O-])nc1OC(F)(F)F, C10H14F3N4O4P:

Rotational constants (GHz): 0.337, 0.192, 0.146

36
C10H14F3N4O4P
H 2.420 0.482 0.565
C 1.966 0.692 1.532
O -1.795 -1.512 -1.396
C -1.267 -2.014 1.635
F -4.219 1.501 -3.321
C 0.116 -1.519 1.204
P 0.166 0.340 1.480
C 0.967 1.706 -2.266
H -1.360 -1.979 2.720
H 0.003 1.484 3.580
C -0.208 0.460 3.272
H -1.407 -3.049 1.319
C -2.974 1.914 -3.248
C -0.681 -1.130 -1.185
H 1.131 -2.119 3.029
H -1.263 0.269 3.457
F -2.514 2.130 -4.464
H 2.481 0.133 2.313
C -0.973 1.072 -2.416
O 3.157 2.148 -1.811
F -2.927 3.036 -2.559
N 2.152 2.547 -2.376
H 2.092 1.757 1.726
N -0.242 0.096 -1.805
H 0.396 -0.213 3.882
O 2.035 3.575 -3.017
O -2.280 0.898 -2.618
N 1.043 0.534 -1.702
H 2.191 -2.044 1.618
H 1.044 -3.372 1.797
C 1.188 -2.301 1.957
H 1.338 -1.519 -0.600
N -0.240 2.104 -2.730
H 0.203 -2.877 -0.467
C 0.332 -1.805 -0.305
H -2.073 -1.423 1.202

COC(=O)c1nc(Cl)c[nH]1, C5H5ClN2O2:

Rotational constants (GHz): 3.122, 0.576, 0.488

15
C5H5ClN2O2
C 0.792 0.482 -0.026
H 2.020 2.698 0.602
H 2.899 1.313 1.273
H 1.886 2.323 2.343
Cl -3.685 -1.977 0.648
H -2.120 -2.343 -2.067
C -0.405 -0.355 -0.201
C -2.227 -1.410 -0.034
O 1.625 0.586 -0.898
N -0.565 -1.028 -1.367
C -1.738 -1.719 -1.281
C 1.994 1.909 1.348
H 0.088 -0.995 -2.130
O 0.839 1.082 1.154
N -1.403 -0.567 0.636

CSC(=S)Cc1ccc(C)cc1, C10H12S2:

Rotational constants (GHz): 1.407, 0.375, 0.339

24
C10H12S2
C 0.381 2.512 -0.459
H -3.172 -3.976 0.001
C 0.059 3.972 -0.609
H 2.121 -1.854 0.622
H 0.326 -0.407 -2.197
C 0.858 2.008 0.752
H -2.763 -2.821 1.302
H -2.000 -4.422 1.274
C -2.388 -3.614 0.661
S -0.037 -2.493 2.350
H -0.162 1.991 -2.466
H 1.385 -2.163 -0.958
H 1.498 0.283 1.856
S -1.096 -2.977 -0.402
H -0.907 4.204 -0.159
C 0.074 -2.390 0.727
H 0.014 4.258 -1.658
C 0.476 0.267 -1.363
C 1.137 0.657 0.907
C 1.228 -1.704 0.020
H 1.017 2.683 1.583
C 0.197 1.622 -1.514
C 0.949 -0.230 -0.153
H 0.807 4.592 -0.117

COC(=O)c1onc(OC)c1/N=C/c1ccsc1F, C11H9FN2O4S:

Rotational constants (GHz): 0.453, 0.198, 0.145

28
C11H9FN2O4S
C 0.140 -1.378 2.433
O 1.628 -0.339 -3.223
O 0.147 1.646 -2.414
C 0.344 -0.490 1.306
S 0.637 -2.968 4.418
C -1.126 -1.799 2.954
H -1.793 -3.108 4.584
H 2.722 -1.139 -4.709
C 1.216 -0.481 -1.964
H -3.078 3.643 -1.268
H 1.372 -0.275 1.020
H -2.062 -1.468 2.535
C -1.099 2.029 -0.703
H -1.761 4.556 -0.508
F 2.454 -1.770 2.933
C 2.480 -1.395 -3.685
C 0.345 0.630 -1.546
C -0.416 0.803 -0.425
H 3.378 -1.447 -3.076
C -1.009 -2.644 4.010
C 1.156 -1.945 3.146
H 1.957 -2.347 -3.637
O 1.507 -1.407 -1.246
O -1.963 2.592 0.133
N -0.764 2.540 -1.859
C -2.538 3.814 -0.339
N -0.659 0.012 0.688
H -3.213 4.137 0.444